Calculated vibrations (gas phase, harmonic):

**C(=CCC1CCC1)=CC1CC1, C11H16**

Frequencies (harmonic, cm-1): 24, 48, 68, 78, 120, 150, 206, 246, 306, 365, 400, 462, 498, 555, 629, 739, 772, 775, 796, 830, 864, 880, 899, 908, 922, 938, 948, 967, 985, 1001, 1051, 1062, 1074, 1123, 1130, 1132, 1153, 1200, 1200, 1204, 1218, 1218, 1255, 1260, 1266, 1275, 1283, 1296, 1324, 1373, 1393, 1473, 1480, 1482, 1487, 1491, 1517, 1519, 2024, 3023, 3039, 3052, 3055, 3068, 3078, 3112, 3117, 3123, 3127, 3132, 3144, 3149, 3184, 3231, 3245
Zero-point energy: 6.523 eV
Entropy at 298.15 K (vibrations below 60 cm^-1 counted as 60): 451.1 J/(mol K)
Rotational constants (GHz): 3.246, 0.356, 0.344

**COC(=O)[C@@H]1C[C@H](S(C)(=O)=O)CO1, C7H12O5S**

Frequencies (harmonic, cm-1): 48, 56, 72, 124, 145, 162, 187, 197, 210, 243, 279, 317, 324, 342, 385, 475, 503, 521, 602, 647, 675, 743, 784, 832, 858, 943, 951, 967, 973, 986, 1016, 1045, 1069, 1084, 1154, 1176, 1186, 1193, 1224, 1245, 1252, 1298, 1308, 1323, 1338, 1354, 1372, 1373, 1407, 1462, 1463, 1479, 1491, 1496, 1507, 1522, 1792, 3061, 3063, 3069, 3086, 3103, 3108, 3144, 3149, 3157, 3168, 3179, 3185
Zero-point energy: 5.434 eV
Entropy at 298.15 K (vibrations below 60 cm^-1 counted as 60): 478.9 J/(mol K)
Rotational constants (GHz): 1.119, 0.580, 0.520

**CS(=O)(=O)/C=C/C(F)(F)F, C4H5F3O2S**

Frequencies (harmonic, cm-1): 32, 82, 116, 124, 205, 220, 270, 298, 350, 410, 448, 506, 517, 569, 582, 669, 769, 811, 859, 881, 977, 986, 990, 1156, 1186, 1199, 1260, 1304, 1332, 1356, 1389, 1461, 1462, 1710, 3061, 3166, 3179, 3204, 3211
Zero-point energy: 2.623 eV
Entropy at 298.15 K (vibrations below 60 cm^-1 counted as 60): 419.6 J/(mol K)
Rotational constants (GHz): 2.528, 0.532, 0.531

**CS(=O)(=O)/C=C\C(F)(F)F, C4H5F3O2S**

Frequencies (harmonic, cm-1): 49, 77, 127, 163, 192, 214, 290, 306, 353, 428, 479, 507, 534, 570, 587, 665, 736, 760, 809, 874, 981, 981, 992, 1151, 1180, 1209, 1230, 1309, 1354, 1388, 1405, 1460, 1464, 1696, 3063, 3165, 3188, 3190, 3204
Zero-point energy: 2.624 eV
Entropy at 298.15 K (vibrations below 60 cm^-1 counted as 60): 414.4 J/(mol K)
Rotational constants (GHz): 2.465, 0.726, 0.719

**C=C(CO/C=C/OC(F)(F)F)c1ccc(N)cc1, C12H12F3NO2**

Frequencies (harmonic, cm-1): 15, 22, 33, 53, 70, 78, 107, 138, 184, 210, 268, 290, 293, 323, 359, 367, 380, 416, 430, 462, 494, 501, 512, 566, 606, 622, 630, 652, 685, 696, 703, 747, 759, 790, 825, 840, 855, 903, 920, 952, 953, 971, 980, 1008, 1031, 1036, 1096, 1142, 1152, 1163, 1206, 1208, 1248, 1258, 1264, 1306, 1313, 1314, 1334, 1347, 1358, 1362, 1410, 1453, 1472, 1517, 1562, 1624, 1656, 1674, 1682, 1718, 3003, 3064, 3154, 3173, 3174, 3195, 3197, 3219, 3244, 3244, 3569, 3673
Zero-point energy: 6.167 eV
Entropy at 298.15 K (vibrations below 60 cm^-1 counted as 60): 555.0 J/(mol K)
Rotational constants (GHz): 1.060, 0.133, 0.123

**C[Si](C)(CN)c1nnoc1N, C5H12N4OSi**

Frequencies (harmonic, cm-1): 36, 93, 115, 139, 152, 165, 175, 199, 205, 228, 261, 311, 337, 347, 369, 418, 447, 570, 630, 657, 687, 697, 720, 728, 751, 769, 778, 810, 858, 864, 941, 973, 1058, 1107, 1117, 1181, 1231, 1268, 1290, 1295, 1357, 1452, 1457, 1463, 1466, 1474, 1475, 1489, 1580, 1663, 1687, 2990, 3024, 3032, 3061, 3106, 3112, 3116, 3120, 3344, 3495, 3574, 3668
Zero-point energy: 4.971 eV
Entropy at 298.15 K (vibrations below 60 cm^-1 counted as 60): 470.1 J/(mol K)
Rotational constants (GHz): 1.291, 0.794, 0.586